# Bond lengths and angles, calculated (isolated molecules, atoms numbered as in the SMILES, hydrogens last)

## O=C(O)CCC(=O)/N=C\c1ccc(Cl)cc1

| bond | length (Å) |
| --- | --- |
| O1=C2 | 1.206 |
| C2-O3 | 1.343 |
| C2-C4 | 1.503 |
| C4-C5 | 1.515 |
| C5-C6 | 1.515 |
| C6=O7 | 1.211 |
| C6-N8 | 1.390 |
| N8=C9 | 1.271 |
| C9-C10 | 1.472 |
| C10:C11 | 1.398 |
| C11:C12 | 1.387 |
| C12:C13 | 1.389 |
| C13-Cl14 | 1.728 |
| C13:C15 | 1.390 |
| C15:C16 | 1.387 |
| C16:C10 | 1.398 |
| O3-H17 | 0.966 |
| C4-H18 | 1.087 |
| C4-H19 | 1.091 |
| C5-H20 | 1.089 |
| C5-H21 | 1.092 |
| C9-H22 | 1.089 |
| C11-H23 | 1.082 |
| C12-H24 | 1.079 |
| C15-H25 | 1.080 |
| C16-H26 | 1.079 |

| angle | value (degrees) |
| --- | --- |
| O1-C2-O3 | 122.6 |
| O1-C2-C4 | 125.4 |
| O3-C2-C4 | 111.9 |
| C2-C4-C5 | 112.2 |
| C4-C5-C6 | 111.2 |
| C5-C6-O7 | 122.8 |
| C5-C6-N8 | 114.2 |
| O7-C6-N8 | 122.6 |
| C6-N8-C9 | 127.7 |
| N8-C9-C10 | 130.5 |
| C9-C10-C11 | 116.6 |
| C9-C10-C16 | 124.4 |
| C11-C10-C16 | 119.0 |
| C10-C11-C12 | 121.2 |

## O=C(O)CCC(=O)/N=C/c1ccc(F)cc1

| bond | length (Å) |
| --- | --- |
| O1=C2 | 1.205 |
| C2-O3 | 1.345 |
| C2-C4 | 1.503 |
| C4-C5 | 1.514 |
| C5-C6 | 1.510 |
| C6=O7 | 1.209 |
| C6-N8 | 1.406 |
| N8=C9 | 1.276 |
| C9-C10 | 1.463 |
| C10:C11 | 1.394 |
| C11:C12 | 1.390 |
| C12:C13 | 1.382 |
| C13-F14 | 1.340 |
| C13:C15 | 1.388 |
| C15:C16 | 1.384 |
| C16:C10 | 1.398 |
| O3-H17 | 0.965 |
| C4-H18 | 1.090 |
| C4-H19 | 1.089 |
| C5-H20 | 1.089 |
| C5-H21 | 1.091 |
| C9-H22 | 1.093 |
| C11-H23 | 1.082 |
| C12-H24 | 1.079 |
| C15-H25 | 1.080 |
| C16-H26 | 1.080 |

| angle | value (degrees) |
| --- | --- |
| O1-C2-O3 | 122.7 |
| O1-C2-C4 | 125.3 |
| O3-C2-C4 | 111.9 |
| C2-C4-C5 | 110.9 |
| C4-C5-C6 | 111.1 |
| C5-C6-O7 | 123.3 |
| C5-C6-N8 | 113.6 |
| O7-C6-N8 | 123.0 |
| C6-N8-C9 | 116.4 |
| N8-C9-C10 | 122.4 |
| C9-C10-C11 | 119.2 |
| C9-C10-C16 | 121.1 |
| C11-C10-C16 | 119.6 |
| C10-C11-C12 | 120.7 |

## O=C/C=N/C(=O)CCc1ccccc1

| bond | length (Å) |
| --- | --- |
| O1=C2 | 1.207 |
| C2-C3 | 1.488 |
| C3=N4 | 1.272 |
| N4-C5 | 1.411 |
| C5=O6 | 1.206 |
| C5-C7 | 1.512 |
| C7-C8 | 1.535 |
| C8-C9 | 1.506 |
| C9:C10 | 1.394 |
| C10:C11 | 1.393 |
| C11:C12 | 1.390 |
| C12:C13 | 1.392 |
| C13:C14 | 1.390 |
| C14:C9 | 1.396 |
| C2-H15 | 1.101 |
| C3-H16 | 1.091 |
| C7-H17 | 1.090 |
| C7-H18 | 1.089 |
| C8-H19 | 1.090 |
| C8-H20 | 1.089 |
| C10-H21 | 1.082 |
| C11-H22 | 1.081 |
| C12-H23 | 1.080 |
| C13-H24 | 1.081 |
| C14-H25 | 1.083 |

| angle | value (degrees) |
| --- | --- |
| O1-C2-C3 | 122.4 |
| C2-C3-N4 | 117.7 |
| C3-N4-C5 | 119.7 |
| N4-C5-O6 | 121.8 |
| N4-C5-C7 | 114.5 |
| O6-C5-C7 | 123.6 |
| C5-C7-C8 | 109.4 |
| C7-C8-C9 | 111.0 |
| C8-C9-C10 | 120.6 |
| C8-C9-C14 | 120.5 |
| C10-C9-C14 | 118.7 |
| C9-C10-C11 | 120.7 |
| C10-C11-C12 | 120.1 |
| C11-C12-C13 | 119.6 |

## O=C/C=N\C(=O)CCc1ccccc1

| bond | length (Å) |
| --- | --- |
| O1=C2 | 1.208 |
| C2-C3 | 1.499 |
| C3=N4 | 1.270 |
| N4-C5 | 1.406 |
| C5=O6 | 1.208 |
| C5-C7 | 1.512 |
| C7-C8 | 1.529 |
| C8-C9 | 1.506 |
| C9:C10 | 1.397 |
| C10:C11 | 1.390 |
| C11:C12 | 1.391 |
| C12:C13 | 1.390 |
| C13:C14 | 1.392 |
| C14:C9 | 1.394 |
| C2-H15 | 1.100 |
| C3-H16 | 1.087 |
| C7-H17 | 1.092 |
| C7-H18 | 1.090 |
| C8-H19 | 1.091 |
| C8-H20 | 1.089 |
| C10-H21 | 1.083 |
| C11-H22 | 1.081 |
| C12-H23 | 1.080 |
| C13-H24 | 1.081 |
| C14-H25 | 1.082 |

| angle | value (degrees) |
| --- | --- |
| O1-C2-C3 | 120.3 |
| C2-C3-N4 | 125.3 |
| C3-N4-C5 | 123.0 |
| N4-C5-O6 | 122.0 |
| N4-C5-C7 | 113.9 |
| O6-C5-C7 | 123.8 |
| C5-C7-C8 | 111.0 |
| C7-C8-C9 | 111.1 |
| C8-C9-C10 | 120.4 |
| C8-C9-C14 | 120.9 |
| C10-C9-C14 | 118.6 |
| C9-C10-C11 | 120.8 |
| C10-C11-C12 | 120.0 |
| C11-C12-C13 | 119.6 |

## O=C/C=N\C(=O)Cc1ccc(C(F)(F)F)cc1

| bond | length (Å) |
| --- | --- |
| O1=C2 | 1.207 |
| C2-C3 | 1.498 |
| C3=N4 | 1.270 |
| N4-C5 | 1.406 |
| C5=O6 | 1.206 |
| C5-C7 | 1.520 |
| C7-C8 | 1.507 |
| C8:C9 | 1.396 |
| C9:C10 | 1.388 |
| C10:C11 | 1.391 |
| C11-C12 | 1.500 |
| C12-F13 | 1.341 |
| C12-F14 | 1.336 |
| C12-F15 | 1.335 |
| C11:C16 | 1.389 |
| C16:C17 | 1.390 |
| C17:C8 | 1.394 |
| C2-H18 | 1.100 |
| C3-H19 | 1.087 |
| C7-H20 | 1.087 |
| C7-H21 | 1.089 |
| C9-H22 | 1.082 |
| C10-H23 | 1.080 |
| C16-H24 | 1.080 |
| C17-H25 | 1.082 |

| angle | value (degrees) |
| --- | --- |
| O1-C2-C3 | 120.7 |
| C2-C3-N4 | 125.2 |
| C3-N4-C5 | 122.9 |
| N4-C5-O6 | 122.5 |
| N4-C5-C7 | 113.5 |
| O6-C5-C7 | 123.9 |
| C5-C7-C8 | 108.7 |
| C7-C8-C9 | 119.9 |
| C7-C8-C17 | 120.9 |
| C9-C8-C17 | 119.1 |
| C8-C9-C10 | 120.6 |
| C9-C10-C11 | 119.7 |
| C10-C11-C12 | 119.7 |
| C10-C11-C16 | 120.4 |

## O=CCC(=O)/N=C/B(O)O

| bond | length (Å) |
| --- | --- |
| O1=C2 | 1.206 |
| C2-C3 | 1.507 |
| C3-C4 | 1.508 |
| C4=O5 | 1.206 |
| C4-N6 | 1.417 |
| N6=C7 | 1.282 |
| C7-B8 | 1.582 |
| B8-O9 | 1.352 |
| B8-O10 | 1.353 |
| C2-H11 | 1.100 |
| C3-H12 | 1.089 |
| C3-H13 | 1.094 |
| C7-H14 | 1.093 |
| O9-H15 | 0.960 |
| O10-H16 | 0.963 |

| angle | value (degrees) |
| --- | --- |
| O1-C2-C3 | 122.8 |
| C2-C3-C4 | 112.3 |
| C3-C4-O5 | 124.0 |
| C3-C4-N6 | 113.3 |
| O5-C4-N6 | 122.6 |
| C4-N6-C7 | 117.4 |
| N6-C7-B8 | 117.3 |
| C7-B8-O9 | 118.5 |
| C7-B8-O10 | 119.4 |
| O9-B8-O10 | 122.1 |